A relaxed molecule, calculated positions (Å). Atoms in the order of the SMILES, hydrogens last

Positions:
O1 -0.193 -1.414 1.338
C2 -0.112 -0.953 2.451
O3 0.389 -1.649 3.485
C4 -0.533 0.431 2.860
C5 -1.178 1.193 1.713
C6 -0.183 1.398 0.591
O7 0.927 1.882 0.865
C8 -0.526 0.956 -0.729
C9 0.438 0.848 -1.687
O10 1.675 1.287 -1.504
C11 0.243 0.075 -2.943
C12 0.636 -1.389 -2.701
O13 -0.236 -2.049 -1.809
H14 0.651 -2.511 3.138
H15 0.358 0.953 3.208
H16 -1.205 0.345 3.713
H17 -1.488 2.176 2.068
H18 -2.058 0.668 1.346
H19 -1.499 0.534 -0.921
H20 1.698 1.668 -0.588
H21 0.873 0.494 -3.727
H22 -0.800 0.112 -3.252
H23 0.572 -1.931 -3.642
H24 1.671 -1.433 -2.352
H25 -0.117 -1.697 -0.920

Bonds of each atom but hydrogen, with their lengths:
O1: C2 1.207
C2: O1 1.207, O3 1.343, C4 1.503
O3: C2 1.343, H14 0.965
C4: C2 1.503, C5 1.521, H15 1.090, H16 1.089
C5: C4 1.521, C6 1.514, H17 1.090, H18 1.088
C6: C5 1.514, O7 1.242, C8 1.434
O7: C6 1.242
C8: C6 1.434, C9 1.363, H19 1.078
C9: C8 1.363, O10 1.325, C11 1.488
O10: C9 1.325, H20 0.992
C11: C9 1.488, C12 1.535, H21 1.090, H22 1.088
C12: C11 1.535, O13 1.411, H23 1.088, H24 1.093
O13: C12 1.411, H25 0.964

Double bonds: O1=C2, C6=O7, C8=C9

C8=C9 Z: C6 and O10 on the same side

SMILES: O=C(O)CCC(=O)/C=C(\O)CCO